## Conformers of Fc1ccc([P@H]C[SiH3])cc1, calculated (isolated molecules, atoms numbered as in the SMILES, hydrogens last, from a machine-learned potential, ±0.4 kJ/mol)

conformer	shape	ΔE (kJ/mol)
1	C4-C5-P6-C7 95°; C5-P6-C7-Si8 -47°	0.00
2	C4-C5-P6-C7 -114°; C5-P6-C7-Si8 73°	0.61
3	C4-C5-P6-C7 -99°; C5-P6-C7-Si8 -160°	0.85